Calculated deprotonation enthalpies (gas phase, 298.15 K, ±0.5 kcal/mol):

**O=C(O)CC(=O)NCCc1ccccc1**

ion formed: atom; deprotonation enthalpy (kcal/mol)
O=C([O-])CC(=O)NCCc1ccccc1: O; 329.9
O=C(O)CC(=O)[N-]CCc1ccccc1: N; 336.0
O=C(O)[CH-]C(=O)NCCc1ccccc1: C; 338.5

**O=C(O)CC(=O)NCCl**

O=C([O-])CC(=O)NCCl: O; 325.2
O=C(O)CC(=O)[N-]CCl: N; 329.3
O=C(O)[CH-]C(=O)NCCl: C; 332.9

**O=C(O)CC(=O)NC[N+](=O)[O-]**

O=C([O-])CC(=O)NC[N+](=O)[O-]: O; 322.6
O=C(O)CC(=O)[N-]C[N+](=O)[O-]: N; 326.8
O=C(O)[CH-]C(=O)NC[N+](=O)[O-]: C; 330.3
O=C(O)CC(=O)N[CH-][N+](=O)[O-]: C; 334.0

**O=C(O)CCNC(=O)C[N+](=O)[O-]**

O=C([O-])CCNC(=O)C[N+](=O)[O-]: O; 327.2
O=C(O)CC[N-]C(=O)C[N+](=O)[O-]: N; 330.1
O=C(O)CCNC(=O)[CH-][N+](=O)[O-]: C; 330.3
O=C(O)[CH-]CNC(=O)C[N+](=O)[O-]: C; 350.1